# Geometry, computed (isolated molecules, Å, at the energy minimum)

## COC/N=C/CC(N)=O, C5H10N2O2

Rotational constants (GHz): 4.364, 0.695, 0.643

19
COC/N=C/CC(N)=O C5H10N2O2
C -0.02 0.97 -2.78
O -1.17 1.00 -1.95
C -1.38 -0.21 -1.29
N -0.66 -0.40 -0.04
C -0.02 0.58 0.44
C 0.74 0.54 1.74
C 1.03 -0.76 2.47
N 0.25 -1.82 2.17
O 1.91 -0.79 3.31
H -0.14 0.25 -3.59
H 0.88 0.72 -2.21
H 0.09 1.96 -3.20
H -2.44 -0.26 -1.05
H -1.13 -1.06 -1.94
H -0.01 1.54 -0.07
H 1.71 1.03 1.59
H 0.21 1.18 2.45
H -0.34 -1.77 1.35
H 0.48 -2.69 2.61

## COC/N=C/CC1CC1, C7H13NO

Rotational constants (GHz): 3.812, 0.637, 0.593

22
COC/N=C/CC1CC1 C7H13NO
C 2.97 -1.85 1.20
O 1.81 -1.59 1.96
C 1.49 -0.23 1.99
N 1.06 0.25 0.69
C -0.04 0.88 0.65
C -0.60 1.43 -0.62
C -1.97 0.86 -0.90
C -2.42 0.71 -2.33
C -2.06 -0.51 -1.52
H 2.84 -1.55 0.16
H 3.16 -2.91 1.26
H 3.83 -1.31 1.62
H 2.36 0.36 2.29
H 0.70 -0.12 2.75
H -0.63 1.04 1.56
H 0.09 1.18 -1.43
H -0.66 2.52 -0.55
H -2.73 1.11 -0.18
H -1.73 1.02 -3.10
H -3.46 0.88 -2.55
H -1.13 -1.01 -1.74
H -2.86 -1.16 -1.21

## COC/N=C\CC1CC1, C7H13NO

Rotational constants (GHz): 6.464, 0.552, 0.538

22
COC/N=C\CC1CC1 C7H13NO
C 3.61 -1.98 -0.42
O 3.00 -1.03 -1.27
C 1.67 -0.80 -0.92
N 1.56 -0.18 0.38
C 0.41 0.23 0.74
C -0.87 0.14 -0.04
C -2.06 0.64 0.73
C -3.23 1.22 0.00
C -2.32 2.12 0.79
H 4.63 -2.11 -0.78
H 3.63 -1.63 0.61
H 3.09 -2.94 -0.47
H 1.11 -1.75 -0.91
H 1.26 -0.16 -1.70
H 0.35 0.71 1.72
H -0.76 0.73 -0.96
H -1.03 -0.89 -0.36
H -2.28 0.09 1.63
H -3.17 1.26 -1.08
H -4.22 1.03 0.39
H -1.65 2.76 0.23
H -2.70 2.54 1.71